**Geometry of C=C[C@@H](COC)OC(=O)C[N+](=O)[O-], C7H11NO5, computed (isolated molecules, Å, at the energy minimum)**

Rotational constants (GHz): 0.877, 0.565, 0.425

24
C7H11NO5
H 1.044 -1.940 -3.443
C -3.167 -0.417 0.424
O 0.589 3.186 1.621
H 2.214 0.659 2.616
C 1.257 1.155 2.487
O 2.529 2.419 1.015
O -0.281 -0.654 2.507
H 1.945 -0.457 -3.052
C 1.673 -1.453 -2.692
H -0.916 -1.180 -2.166
H 2.573 -2.040 -2.543
C -0.757 -0.493 -0.156
H -4.137 0.058 0.399
O 0.165 0.380 0.549
H -0.776 -1.453 0.355
C -0.185 -0.651 -1.542
H -2.192 1.096 -0.666
H -0.009 0.338 -1.981
O 1.012 -1.377 -1.448
C -2.110 0.140 -0.162
H 0.855 1.496 3.434
H -3.081 -1.358 0.950
N 1.483 2.355 1.636
C 0.273 0.189 1.857